**Calculated conformers (gas phase, atoms numbered as in the SMILES, hydrogens last, from a machine-learned potential, ±0.004 eV)**

C=C[C@@H](OC(=O)C[C@H]1CO1)C(=C)C

conformer,shape,ΔE (eV)
1,C1-C2-C3-O4 -6°; C2-C3-O4-C5 -88°; C3-O4-C5-O6 -4°; O4-C5-C7-C8 -30°; C5-C7-C8-C9 -139°,0.000
2,C1-C2-C3-O4 8°; C2-C3-O4-C5 -139°; C3-O4-C5-O6 -1°; O4-C5-C7-C8 -21°; C5-C7-C8-C9 -140°,0.017
3,C1-C2-C3-O4 0°; C2-C3-O4-C5 -151°; C3-O4-C5-O6 2°; O4-C5-C7-C8 142°; C5-C7-C8-C9 -151°,0.022
4,C1-C2-C3-O4 115°; C2-C3-O4-C5 -88°; C3-O4-C5-O6 -4°; O4-C5-C7-C8 152°; C5-C7-C8-C9 -153°,0.025
5,C1-C2-C3-O4 115°; C2-C3-O4-C5 -85°; C3-O4-C5-O6 -3°; O4-C5-C7-C8 -174°; C5-C7-C8-C9 94°,0.035

C=C[C@@H](OC(=O)C[C@@H]1CO1)C(C)C

conformer,shape,ΔE (eV)
1,C1-C2-C3-O4 129°; C2-C3-O4-C5 -155°; C3-O4-C5-O6 4°; O4-C5-C7-C8 102°; C5-C7-C8-C9 37°,0.000
2,C1-C2-C3-O4 -4°; C2-C3-O4-C5 -154°; C3-O4-C5-O6 4°; O4-C5-C7-C8 103°; C5-C7-C8-C9 36°,0.010
3,C1-C2-C3-O4 121°; C2-C3-O4-C5 -124°; C3-O4-C5-O6 0°; O4-C5-C7-C8 178°; C5-C7-C8-C9 -95°,0.011
4,C1-C2-C3-O4 129°; C2-C3-O4-C5 -126°; C3-O4-C5-O6 4°; O4-C5-C7-C8 29°; C5-C7-C8-C9 137°,0.021
5,C1-C2-C3-O4 129°; C2-C3-O4-C5 -152°; C3-O4-C5-O6 0°; O4-C5-C7-C8 -153°; C5-C7-C8-C9 151°,0.022